**Calculated heats of reaction (isolated molecules, 298.15 K, ±3 kJ/mol)**

reaction,ΔH (kJ/mol),Gibbs energy of reaction (kJ/mol)
CB(C)C[N+](=O)[O-] + ClCl ⇌ CB(CCl)C[N+](=O)[O-] + Cl,-109,-105
CB(C)C[Si](C)(C)C + ClCl ⇌ CB(C)C[Si](C)(C)CCl + Cl,-108,-105
CB(C)Cc1ccc(C(F)(F)F)cc1 + C ⇌ CB(C)Cc1ccc(C)cc1 + FC(F)F,26,15